## Proton affinities of CN(C)NC(=O)O (computed, gas phase, 298.15 K, ±1.8 kJ/mol)

| ion formed | atom | proton affinity (kJ/mol) |
| --- | --- | --- |
| C[NH+](C)NC(=O)O | N | 908.1 |
| CN(C)NC(O)=[OH+] | O | 880.2 |